Computed positions (Å) and forces (kJ/mol/Å, ±0.9), one bond to hydrogen stretched or pressed. Atoms in the order of the SMILES, hydrogens last

molecule                       bond    relaxed length (Å)  length (Å)  force on H, away from its neighbour (kJ/mol/Å)  energy above the relaxed shape (kJ/mol)
CC[C@@H]1CC[C@@H](C(F)(F)F)C1  C4–H19  1.089               1.416       -428.7                                          94.9

## CC[C@@H]1CC[C@@H](C(F)(F)F)C1

24
positions, forces
C -1.351 -2.085 -1.676 2.7 3.1 -1.2
C -0.522 -2.063 -0.398 -1.5 -3.8 -1.0
C 0.188 -0.740 -0.171 21.9 -17.8 -12.3
C 1.052 -0.688 1.086 284.2 -187.5 -33.5
C 1.365 0.798 1.242 26.9 -8.0 1.3
C 0.070 1.510 0.793 -4.0 -3.7 4.9
C 0.364 2.717 -0.052 2.0 3.3 -3.2
F 1.157 3.589 0.588 -0.7 -0.8 -0.4
F 0.982 2.397 -1.200 -0.5 -0.5 1.6
F -0.755 3.377 -0.386 0.6 -1.9 1.2
C -0.756 0.452 0.027 3.8 -0.8 8.3
H -2.135 -1.329 -1.652 -0.7 0.0 0.0
H -0.723 -1.886 -2.546 -1.3 -0.1 1.7
H -1.827 -3.053 -1.823 -0.5 -1.8 0.5
H 0.218 -2.866 -0.429 -0.1 2.8 1.0
H -1.166 -2.267 0.464 0.4 -0.2 0.6
H 0.831 -0.531 -1.034 -2.0 0.4 1.3
H 0.466 -1.046 1.938 24.6 -18.0 0.0
H 2.216 -1.489 0.993 -354.0 239.7 32.3
H 2.183 1.069 0.573 -2.1 0.3 1.8
H 1.659 1.080 2.250 -0.5 -2.4 -2.1
H -0.485 1.887 1.652 1.4 -0.8 -2.0
H -1.161 0.840 -0.905 1.7 -1.7 -0.8
H -1.600 0.139 0.644 -2.1 0.0 0.1